Relaxed molecules: calculated positions (Å); atoms in no particular order

Positions:
O1 -2.45 -1.36 1.13
H2 -2.28 0.98 0.80
C3 1.06 0.26 -1.64
H4 -1.47 -3.61 -0.62
H5 -1.62 -3.13 1.81
H6 2.63 2.42 -1.17
H7 -3.40 -2.95 1.91
H8 1.90 1.24 1.57
C9 1.90 0.59 0.70
H10 -0.69 2.44 0.05
C11 -1.26 -0.90 0.67
H12 2.08 0.18 -2.01
C13 -1.33 0.56 0.52
H14 0.44 0.68 -2.44
H15 0.69 -0.73 -1.41
H16 1.62 3.22 0.03
H17 1.02 2.99 -1.61
S18 -2.75 -3.68 -0.23
C19 -0.38 1.40 0.07
C20 1.04 1.17 -0.41
H21 1.55 -0.40 1.00
H22 2.93 0.50 0.35
O23 -0.33 -1.63 0.45
C24 1.61 2.54 -0.81
C25 -2.52 -2.77 1.30

Bonds of each atom but hydrogen, with their lengths:
O1: C11 1.36, C25 1.42
C3: H12 1.09, H14 1.10, H15 1.08, C20 1.53
C9: H8 1.09, C20 1.52, H21 1.09, H22 1.09
C11: O1 1.36, C13 1.47, O23 1.20
C13: H2 1.08, C11 1.47, C19 1.35
S18: H4 1.34, C25 1.79
C19: H10 1.09, C13 1.35, C20 1.52
C20: C3 1.53, C9 1.52, C19 1.52, C24 1.54
O23: C11 1.20
C24: H6 1.09, H16 1.08, H17 1.09, C20 1.54
C25: O1 1.42, H5 1.10, H7 1.09, S18 1.79

Double bonds: C11=O23, C13=C19

C19=C13 Z: C20 and C11 on the same side

SMILES: CC(C)(C)/C=C\C(=O)OCS

Atoms in the order of the SMILES: C3, C20, C24, C9, C19, C13, C11, O23, O1, C25, S18


Positions:
H1 -0.75 2.58 0.81
H2 -0.97 -1.75 -2.21
C3 -0.48 -0.84 0.47
H4 -1.52 -0.96 0.16
H5 -2.03 1.39 0.60
S6 0.51 -2.11 -0.35
H7 -0.04 0.82 -0.80
H8 0.52 -0.79 -2.38
H9 -0.43 -1.09 1.54
H10 1.69 1.87 0.64
C11 0.11 -1.74 -2.06
H12 0.55 -2.53 -2.67
C13 -1.02 1.54 0.97
H14 -1.02 1.35 2.04
C15 1.38 0.84 0.80
H16 2.10 0.19 0.31
C17 -0.03 0.61 0.27
H18 1.42 0.64 1.87

Bonds of each atom but hydrogen, with their lengths:
C3: H4 1.09, S6 1.81, H9 1.10, C17 1.53
S6: C3 1.81, C11 1.79
C11: H2 1.09, S6 1.79, H8 1.08, H12 1.09
C13: H1 1.09, H5 1.09, H14 1.09, C17 1.53
C15: H10 1.09, H16 1.09, C17 1.52, H18 1.09
C17: C3 1.53, H7 1.09, C13 1.53, C15 1.52

SMILES: CSCC(C)C

Atoms in the order of the SMILES: C11, S6, C3, C17, C15, C13


Positions:
O1 -0.49 -0.14 -0.97
H2 3.28 -0.61 -0.32
H3 -1.73 1.59 -2.33
C4 -0.78 -0.91 0.17
C5 2.32 -1.02 0.04
H6 2.12 0.03 1.88
H7 -2.00 2.71 -0.96
H8 -2.73 1.08 -0.95
O9 1.96 -2.12 -0.28
O10 -0.12 -0.94 2.45
C11 1.55 -0.11 0.96
C12 0.19 -0.67 1.31
O13 -0.70 1.25 -0.57
H14 -1.80 -0.73 0.53
C15 -1.86 1.67 -1.26
H16 1.44 0.86 0.47
H17 -0.67 -1.94 -0.15

Bonds of each atom but hydrogen, with their lengths:
O1: C4 1.41, O13 1.46
C4: O1 1.41, C12 1.52, H14 1.10, H17 1.08
C5: H2 1.10, O9 1.20, C11 1.51
O9: C5 1.20
O10: C12 1.21
C11: C5 1.51, H6 1.09, C12 1.51, H16 1.09
C12: C4 1.52, O10 1.21, C11 1.51
O13: O1 1.46, C15 1.41
C15: H3 1.08, H7 1.09, H8 1.10, O13 1.41

Double bonds: C5=O9, O10=C12

SMILES: COOCC(=O)CC=O

Atoms in the order of the SMILES: C15, O13, O1, C4, C12, O10, C11, C5, O9


Positions:
O1 0.28 -3.45 1.59
H2 2.24 1.96 -0.92
H3 -0.09 1.00 2.48
H4 1.38 0.14 1.98
O5 -1.14 0.10 -2.36
C6 -1.23 -0.89 -1.44
H7 1.33 1.90 1.95
H8 -1.48 -0.28 -3.18
H9 -0.87 -1.08 1.77
C10 -0.80 -1.52 0.78
H11 1.32 1.13 -2.18
Si12 0.16 1.03 0.00
H13 -1.33 2.52 -1.29
O14 -1.69 -1.98 -1.70
H15 -0.44 3.41 -0.05
C16 1.63 1.08 -1.14
N17 -0.75 -0.48 -0.23
C18 -0.97 2.48 -0.26
C19 0.74 1.00 1.77
H20 2.24 0.19 -1.00
C21 0.43 -2.40 0.76
H22 -1.67 -2.15 0.63
H23 -1.83 2.43 0.40
O24 1.43 -2.19 0.13
H25 1.10 -3.96 1.54

Bonds of each atom but hydrogen, with their lengths:
O1: C21 1.35, H25 0.97
O5: C6 1.35, H8 0.97
C6: O5 1.35, O14 1.21, N17 1.36
C10: H9 1.09, N17 1.45, C21 1.51, H22 1.08
Si12: C16 1.86, N17 1.78, C18 1.86, C19 1.86
O14: C6 1.21
C16: H2 1.09, H11 1.09, Si12 1.86, H20 1.09
N17: C6 1.36, C10 1.45, Si12 1.78
C18: Si12 1.86, H13 1.09, H15 1.09, H23 1.09
C19: H3 1.09, H4 1.09, H7 1.09, Si12 1.86
C21: O1 1.35, C10 1.51, O24 1.20
O24: C21 1.20

Double bonds: C6=O14, C21=O24

SMILES: C[Si](C)(C)N(CC(=O)O)C(=O)O

Atoms in the order of the SMILES: C19, Si12, C18, C16, N17, C10, C21, O24, O1, C6, O14, O5


Positions:
H1 -0.65 -2.83 1.54
H2 2.20 -1.03 0.08
C3 2.04 0.86 1.08
C4 1.53 -0.28 0.48
H5 -2.09 -1.94 1.03
H6 -2.08 0.30 -3.28
F7 0.97 4.14 1.97
C8 -0.21 1.67 1.42
C9 -0.71 0.53 0.82
F10 1.68 2.90 3.58
H11 3.11 1.00 1.17
H12 -2.36 -1.38 -3.69
H13 -0.88 2.44 1.78
F14 2.96 3.32 1.90
O15 0.59 -1.04 -2.64
H16 -1.78 0.40 0.71
H17 -1.62 -3.42 0.18
C18 -1.25 -2.53 0.68
C19 -0.40 -1.72 -0.27
C20 1.70 3.05 2.24
H21 0.43 -2.32 -0.66
C22 -1.59 -0.62 -3.58
C23 -0.61 -1.03 -2.52
C24 1.17 1.83 1.55
O25 -1.25 -1.38 -1.39
C26 0.16 -0.46 0.35
H27 -1.07 -0.47 -4.52

Bonds of each atom but hydrogen, with their lengths:
C3: C4 1.39, H11 1.08, C24 1.39
C4: H2 1.08, C3 1.39, C26 1.39
F7: C20 1.34
C8: C9 1.38, H13 1.08, C24 1.40
C9: C8 1.38, H16 1.08, C26 1.40
F10: C20 1.35
F14: C20 1.33
O15: C23 1.21
C18: H1 1.09, H5 1.08, H17 1.09, C19 1.51
C19: C18 1.51, H21 1.10, O25 1.45, C26 1.51
C20: F7 1.34, F10 1.35, F14 1.33, C24 1.50
C22: H6 1.08, H12 1.09, C23 1.50, H27 1.08
C23: O15 1.21, C22 1.50, O25 1.34
C24: C3 1.39, C8 1.40, C20 1.50
O25: C19 1.45, C23 1.34
C26: C4 1.39, C9 1.40, C19 1.51

Double bond: O15=C23
Aromatic bonds: C3:C4, C3:C24, C4:C26, C8:C9, C8:C24, C9:C26

C19 [C@H]: H21, C18, C26 anticlockwise seen from O25

SMILES: CC(=O)O[C@H](C)c1ccc(C(F)(F)F)cc1

Atoms in the order of the SMILES: C22, C23, O15, O25, C19, C18, C26, C4, C3, C24, C20, F7, F14, F10, C8, C9


Positions:
C1 -1.06 1.97 1.48
C2 0.27 -1.03 -1.25
H3 -2.20 -0.74 -0.20
C4 -1.95 0.98 1.04
C5 -0.19 0.03 -0.32
H6 -2.97 0.98 1.40
H7 0.92 2.77 1.35
C8 -1.51 2.97 2.40
C9 -1.51 0.02 0.14
C10 1.44 -1.86 -0.97
H11 1.02 -3.33 -2.27
H12 2.47 -3.49 -1.52
H13 2.00 -1.65 -0.07
N14 1.51 -3.19 -1.40
N15 -1.88 3.78 3.15
H16 -0.51 -1.46 -1.87
C17 0.68 1.02 0.12
H18 1.69 1.03 -0.26
C19 0.25 1.99 1.01
O20 1.51 -0.79 -1.94

Bonds of each atom but hydrogen, with their lengths:
C1: C4 1.40, C8 1.43, C19 1.39
C2: C5 1.48, C10 1.46, H16 1.09, O20 1.44
C4: C1 1.40, H6 1.08, C9 1.39
C5: C2 1.48, C9 1.40, C17 1.39
C8: C1 1.43, N15 1.16
C9: H3 1.08, C4 1.39, C5 1.40
C10: C2 1.46, H13 1.08, N14 1.40, O20 1.45
N14: C10 1.40, H11 1.01, H12 1.01
N15: C8 1.16
C17: C5 1.39, H18 1.08, C19 1.38
C19: C1 1.39, H7 1.08, C17 1.38
O20: C2 1.44, C10 1.45

Triple bond: C8#N15
Aromatic bonds: C1:C4, C1:C19, C4:C9, C5:C9, C5:C17, C17:C19

SMILES: N#Cc1ccc([C@H]2O[C@@H]2N)cc1

Atoms in the order of the SMILES: N15, C8, C1, C19, C17, C5, C2, O20, C10, N14, C9, C4